Bond lengths and angles, calculated (isolated molecules, atoms numbered as in the SMILES, hydrogens last):

CS/C=C\C=N/C#N:

| bond | length (Å) |
| --- | --- |
| C1-S2 | 1.802 |
| S2-C3 | 1.733 |
| C3=C4 | 1.350 |
| C4-C5 | 1.440 |
| C5=N6 | 1.293 |
| N6-C7 | 1.344 |
| C7#N8 | 1.163 |

| angle | value (degrees) |
| --- | --- |
| C1-S2-C3 | 99.8 |
| S2-C3-C4 | 126.0 |
| C3-C4-C5 | 123.1 |
| C4-C5-N6 | 126.5 |
| C5-N6-C7 | 117.8 |
| N6-C7-N8 | 175.3 |

ClCCCCc1ccc(Cl)cc1:

| bond | length (Å) |
| --- | --- |
| Cl1-C2 | 1.792 |
| C2-C3 | 1.513 |
| C3-C4 | 1.521 |
| C4-C5 | 1.531 |
| C5-C6 | 1.505 |
| C6:C7 | 1.393 |
| C7:C8 | 1.391 |
| C8:C9 | 1.387 |
| C9-Cl10 | 1.732 |
| C9:C11 | 1.389 |
| C11:C12 | 1.389 |
| C12:C6 | 1.396 |

| angle | value (degrees) |
| --- | --- |
| Cl1-C2-C3 | 111.8 |
| C2-C3-C4 | 113.4 |
| C3-C4-C5 | 112.8 |
| C4-C5-C6 | 112.8 |
| C5-C6-C7 | 121.5 |
| C5-C6-C12 | 120.3 |
| C7-C6-C12 | 118.2 |
| C6-C7-C8 | 121.3 |
| C7-C8-C9 | 119.1 |
| C8-C9-Cl10 | 119.6 |
| C8-C9-C11 | 120.9 |
| Cl10-C9-C11 | 119.4 |
| C9-C11-C12 | 119.1 |
| C11-C12-C6 | 121.3 |

CC(=O)N1CCOCC1:

| bond | length (Å) |
| --- | --- |
| C1-C2 | 1.512 |
| C2=O3 | 1.220 |
| C2-N4 | 1.366 |
| N4-C5 | 1.453 |
| C5-C6 | 1.514 |
| C6-O7 | 1.419 |
| O7-C8 | 1.412 |
| C8-C9 | 1.519 |
| C9-N4 | 1.450 |

| angle | value (degrees) |
| --- | --- |
| C1-C2-O3 | 121.1 |
| C1-C2-N4 | 117.1 |
| O3-C2-N4 | 121.8 |
| C2-N4-C5 | 119.4 |
| C2-N4-C9 | 125.2 |
| C5-N4-C9 | 114.0 |
| N4-C5-C6 | 109.3 |
| C5-C6-O7 | 111.2 |
| C6-O7-C8 | 110.4 |
| O7-C8-C9 | 111.3 |
| C8-C9-N4 | 109.3 |